# Isomers (computed, gas phase, 298.15 K)

## C9H16N2O6S (±0.8 kcal/mol)

{"isomer": "NS(=O)(=O)[C@@H]1CC[C@@H]([N+](=O)[O-])[C@@H]2OCOC[C@H]2C1", "delta_h_relative_to_the_lowest_isomer_listed_kcal_per_mol": 20.7}
{"isomer": "CS(=O)(=O)[C@@H]1CCC[C@@H](N)[C@H]2O[C@]21N(O)C(=O)O", "delta_h_relative_to_the_lowest_isomer_listed_kcal_per_mol": 0.0}

## C13H26NPS (±0.3 kcal/mol)

{"isomer": "CCC[P@@](C)[C@@H]1N[C@H]2CCCC[C@@H]2CCS1", "delta_h_relative_to_the_lowest_isomer_listed_kcal_per_mol": 3.4}
{"isomer": "CCC[P@@](C)[C@@H]1N[C@H]2CCCC[C@H]2CCS1", "delta_h_relative_to_the_lowest_isomer_listed_kcal_per_mol": 2.3}
{"isomer": "CCC[P@@](C)[C@@H]1N[C@@H]2CCCC[C@H]2CCS1", "delta_h_relative_to_the_lowest_isomer_listed_kcal_per_mol": 0.7}
{"isomer": "CCC[P@@](C)[C@@H]1N[C@@H]2CCCC[C@@H]2CCS1", "delta_h_relative_to_the_lowest_isomer_listed_kcal_per_mol": 0.0}

## C11H11BrO3 (±0.2 kcal/mol)

{"isomer": "COc1ccc([C@@H]2COC(=O)[C@@H]2Br)cc1", "delta_h_relative_to_the_lowest_isomer_listed_kcal_per_mol": 1.2}
{"isomer": "COc1ccc([C@@H]2COC(=O)[C@H]2Br)cc1", "delta_h_relative_to_the_lowest_isomer_listed_kcal_per_mol": 0.0}

## C4H7BrO3S (±0.19 kcal/mol)

{"isomer": "CS(=O)(=O)CO/C=C/Br", "delta_h_relative_to_the_lowest_isomer_listed_kcal_per_mol": 1.9}
{"isomer": "CS(=O)(=O)CO/C=C\\Br", "delta_h_relative_to_the_lowest_isomer_listed_kcal_per_mol": 0.0}

## C6H11NO (±0.18 kcal/mol)

{"isomer": "CC(=O)C[C@@H]1N[C@@H]1C", "delta_h_relative_to_the_lowest_isomer_listed_kcal_per_mol": 0.6}
{"isomer": "CC(=O)C[C@@H]1N[C@H]1C", "delta_h_relative_to_the_lowest_isomer_listed_kcal_per_mol": 0.0}

## C16H25N3O2S (±0.3 kcal/mol)

{"isomer": "CC(C)(CC=O)N1NC[C@@H]2[C@H](COc3cnsc3)CCC[C@@H]21", "delta_h_relative_to_the_lowest_isomer_listed_kcal_per_mol": 2.2}
{"isomer": "CC(C)(CC=O)N1NC[C@@H]2[C@H](COc3cnsc3)CCC[C@H]21", "delta_h_relative_to_the_lowest_isomer_listed_kcal_per_mol": 0.5}
{"isomer": "CC(C)(CC=O)N1NC[C@@H]2[C@@H](COc3cnsc3)CCC[C@H]21", "delta_h_relative_to_the_lowest_isomer_listed_kcal_per_mol": 0.2}
{"isomer": "CC(C)(CC=O)N1NC[C@@H]2[C@@H](COc3cnsc3)CCC[C@@H]21", "delta_h_relative_to_the_lowest_isomer_listed_kcal_per_mol": 0.0}